## Effects of one substituent (computed, gas phase, 298.15 K, from a machine-learned potential, ±0.5 kcal/mol)

### Bond dissociation enthalpy

{"substituent": "tert-butyl", "molecule": "CC(C)(C)c1nccc(Br)n1", "product": "CC(C)(C)c1n[c]cc(Br)n1 + [H]", "bond_dissociation_enthalpy_kcal_per_mol": 106.5}
{"substituent": "isopropyl", "molecule": "CC(C)c1nccc(Br)n1", "product": "CC(C)c1n[c]cc(Br)n1 + [H]", "bond_dissociation_enthalpy_kcal_per_mol": 106.8}
{"substituent": "ethyl", "molecule": "CCc1nccc(Br)n1", "product": "CCc1n[c]cc(Br)n1 + [H]", "bond_dissociation_enthalpy_kcal_per_mol": 106.9}
{"substituent": "allyl", "molecule": "C=CCc1nccc(Br)n1", "product": "C=CCc1n[c]cc(Br)n1 + [H]", "bond_dissociation_enthalpy_kcal_per_mol": 107.1}
{"substituent": "carboxymethyl", "molecule": "O=C(O)Cc1nccc(Br)n1", "product": "O=C(O)Cc1n[c]cc(Br)n1 + [H]", "bond_dissociation_enthalpy_kcal_per_mol": 107.5}
{"substituent": "carboxy", "molecule": "O=C(O)c1nccc(Br)n1", "product": "O=C(O)c1n[c]cc(Br)n1 + [H]", "bond_dissociation_enthalpy_kcal_per_mol": 108.2}
{"substituent": "acetoxy", "molecule": "CC(=O)Oc1nccc(Br)n1", "product": "CC(=O)Oc1n[c]cc(Br)n1 + [H]", "bond_dissociation_enthalpy_kcal_per_mol": 108.2}
{"substituent": "cyano", "molecule": "N#Cc1nccc(Br)n1", "product": "N#Cc1n[c]cc(Br)n1 + [H]", "bond_dissociation_enthalpy_kcal_per_mol": 108.6}

{"substituent": "ethyl", "molecule": "C=CCCCCCCC", "product": "[CH2]CCC=C + [CH2]CCC", "bond_dissociation_enthalpy_kcal_per_mol": 88.2}
{"substituent": "methylsulfonyl", "molecule": "C=CCCCCCS(C)(=O)=O", "product": "[CH2]CCC=C + [CH2]CS(C)(=O)=O", "bond_dissociation_enthalpy_kcal_per_mol": 88.5}
{"substituent": "H", "molecule": "C=CCCCCC", "product": "[CH2]CCC=C + [CH2]C", "bond_dissociation_enthalpy_kcal_per_mol": 88.5}
{"substituent": "aminomethyl", "molecule": "C=CCCCCCCN", "product": "[CH2]CCC=C + [CH2]CCN", "bond_dissociation_enthalpy_kcal_per_mol": 88.6}
{"substituent": "methyl", "molecule": "C=CCCCCCC", "product": "[CH2]CCC=C + [CH2]CC", "bond_dissociation_enthalpy_kcal_per_mol": 88.9}
{"substituent": "vinyl", "molecule": "C=CCCCCCC=C", "product": "[CH2]CC=C + [CH2]CCC=C", "bond_dissociation_enthalpy_kcal_per_mol": 89.1}
{"substituent": "methoxycarbonyl", "molecule": "C=CCCCCCC(=O)OC", "product": "[CH2]CCC=C + [CH2]CC(=O)OC", "bond_dissociation_enthalpy_kcal_per_mol": 89.2}
{"substituent": "phenyl", "molecule": "C=CCCCCCc1ccccc1", "product": "[CH2]CCC=C + [CH2]Cc1ccccc1", "bond_dissociation_enthalpy_kcal_per_mol": 89.7}

### Hydrogenation of the C=O bond with [H][H]

{"substituent": "acetamido", "molecule": "CC(=O)NCCCC=O", "product": "CC(=O)NCCCCO", "reaction_enthalpy_kcal_per_mol": -18.1}
{"substituent": "carboxy", "molecule": "O=CCCCC(=O)O", "product": "O=C(O)CCCCO", "reaction_enthalpy_kcal_per_mol": -17.6}
{"substituent": "oxiranyl", "molecule": "O=CCCCC1CO1", "product": "OCCCCC1CO1", "reaction_enthalpy_kcal_per_mol": -17.3}
{"substituent": "H", "molecule": "CCCC=O", "product": "CCCCO", "reaction_enthalpy_kcal_per_mol": -16.1}
{"substituent": "ethyl", "molecule": "CCCCCC=O", "product": "CCCCCCO", "reaction_enthalpy_kcal_per_mol": -16.1}
{"substituent": "propargyl", "molecule": "C#CCCCCC=O", "product": "C#CCCCCCO", "reaction_enthalpy_kcal_per_mol": -16.1}
{"substituent": "2-hydroxyethyl", "molecule": "O=CCCCCCO", "product": "OCCCCCCO", "reaction_enthalpy_kcal_per_mol": -15.8}
{"substituent": "4-methylphenyl", "molecule": "Cc1ccc(CCCC=O)cc1", "product": "Cc1ccc(CCCCO)cc1", "reaction_enthalpy_kcal_per_mol": -15.7}